## Proton affinities (computed, gas phase, 298.15 K, ±0.5 kcal/mol)

### CN(C)N1CC1

| ion formed | atom | proton affinity (kcal/mol) |
| --- | --- | --- |
| C[NH+](C)N1CC1 | N | 223.5 |
| CN(C)[NH+]1CC1 | N | 222.5 |

### NCC=C=CCC(=O)O

| ion formed | atom | proton affinity (kcal/mol) |
| --- | --- | --- |
| [NH3+]CC=C=CCC(=O)O | N | 233.2 |

### COCCOC(C)=N

| ion formed | atom | proton affinity (kcal/mol) |
| --- | --- | --- |
| COCCOC(C)=[NH2+] | N | 233.5 |
| COCC[OH+]C(C)=N | O | 194.0 |

### O=C=NCC(F)(F)F

| ion formed | atom | proton affinity (kcal/mol) |
| --- | --- | --- |
| O=C=[NH+]CC(F)(F)F | N | 174.3 |
| [OH+]=C=NCC(F)(F)F | O | 162.9 |

### O=[N+]([O-])C1CC(S)CO1

| ion formed | atom | proton affinity (kcal/mol) |
| --- | --- | --- |
| O=[N+]([O-])C1CC(S)C[OH+]1 | O | 184.3 |

### O=C(NCCO)OCO

| ion formed | atom | proton affinity (kcal/mol) |
| --- | --- | --- |
| OCCNC(=[OH+])OCO | O | 215.1 |

### O=S(=O)(O)OCCF

| ion formed | atom | proton affinity (kcal/mol) |
| --- | --- | --- |
| O=S(O)(=[OH+])OCCF | O | 181.8 |
| O=S(=O)([OH2+])OCCF | O | 168.0 |
| O=S(=O)(O)[OH+]CCF | O | 165.2 |

### CN(C)CSCC(N)=O

| ion formed | atom | proton affinity (kcal/mol) |
| --- | --- | --- |
| C[NH+](C)CSCC(N)=O | N | 239.9 |

### NCc1cocc1CO

| ion formed | atom | proton affinity (kcal/mol) |
| --- | --- | --- |
| [NH3+]Cc1cocc1CO | N | 227.8 |

### N#Cc1cc(=O)cco1

| ion formed | atom | proton affinity (kcal/mol) |
| --- | --- | --- |
| [NH+]#Cc1cc(=O)cco1 | N | 177.1 |